## Proton affinities (computed, isolated molecules, 298.15 K, from a machine-learned potential, ±0.5 kcal/mol)

### CC(=O)C1C=C(F)C1

ion formed            atom  proton affinity (kcal/mol)
CC(=[OH+])C1C=C(F)C1  O     199.3

### CC(=O)CC1C=C(c2ccc(Cl)cc2)C1

ion formed                        atom  proton affinity (kcal/mol)
CC(=[OH+])CC1C=C(c2ccc(Cl)cc2)C1  O     206.8

### CC(=O)NC1=CC(CCO)C1

ion formed               atom  proton affinity (kcal/mol)
CC(=[OH+])NC1=CC(CCO)C1  O     224.0

### CC(=O)NC1=CC(Oc2ccccc2)C1

ion formed                     atom  proton affinity (kcal/mol)
CC(=[OH+])NC1=CC(Oc2ccccc2)C1  O     208.6
CC(=O)NC1=CC([OH+]c2ccccc2)C1  O     200.8

### CC(=O)NC1C=C(Br)C1

ion formed              atom  proton affinity (kcal/mol)
CC(=[OH+])NC1C=C(Br)C1  O     213.5

### CC(=O)NC1C=CC1

ion formed          atom  proton affinity (kcal/mol)
CC(=[OH+])NC1C=CC1  O     216.6

### CC(=O)OC1=CC(C#N)C1

ion formed               atom  proton affinity (kcal/mol)
CC(=O)OC1=CC(C#[NH+])C1  N     194.4
CC(=[OH+])OC1=CC(C#N)C1  O     186.9

### CC(=O)OC1=CC([SiH3])C1

ion formed                  atom  proton affinity (kcal/mol)
CC(=[OH+])OC1=CC([SiH3])C1  O     197.2